Calculated bond lengths and angles (gas phase, atoms numbered as in the SMILES, hydrogens last):

CN(C)[C@@H](NCF)C(=O)O

bond: length (Å)
C1-N2: 1.461
N2-C3: 1.456
N2-C4: 1.459
C4-N5: 1.446
N5-C6: 1.410
C6-F7: 1.405
C4-C8: 1.535
C8=O9: 1.199
C8-O10: 1.334

angle: value (degrees)
C1-N2-C3: 110.4
C1-N2-C4: 112.2
C3-N2-C4: 112.4
N2-C4-N5: 116.5
N2-C4-C8: 107.8
N5-C4-C8: 109.4
C4-N5-C6: 116.3
N5-C6-F7: 112.7
C4-C8-O9: 123.6
C4-C8-O10: 113.1
O9-C8-O10: 123.3

CN(C)N[C@@H](C(=O)O)N(C)C

bond: length (Å)
C1-N2: 1.456
N2-C3: 1.453
N2-N4: 1.429
N4-C5: 1.442
C5-C6: 1.534
C6=O7: 1.201
C6-O8: 1.332
C5-N9: 1.459
N9-C10: 1.462
N9-C11: 1.458

angle: value (degrees)
C1-N2-C3: 110.7
C1-N2-N4: 110.3
C3-N2-N4: 108.1
N2-N4-C5: 111.7
N4-C5-C6: 109.8
N4-C5-N9: 115.8
C6-C5-N9: 108.6
C5-C6-O7: 123.3
C5-C6-O8: 113.3
O7-C6-O8: 123.3
C5-N9-C10: 112.1
C5-N9-C11: 112.3
C10-N9-C11: 110.2

CN(C)N[C@@H](C(=O)O)[S@@](C)=O

bond: length (Å)
C1-N2: 1.454
N2-C3: 1.459
N2-N4: 1.429
N4-C5: 1.432
C5-C6: 1.534
C6=O7: 1.203
C6-O8: 1.323
C5-S9: 1.837
S9-C10: 1.787
S9=O11: 1.503

angle: value (degrees)
C1-N2-C3: 110.4
C1-N2-N4: 107.7
C3-N2-N4: 110.5
N2-N4-C5: 112.0
N4-C5-C6: 112.3
N4-C5-S9: 109.1
C6-C5-S9: 110.1
C5-C6-O7: 120.6
C5-C6-O8: 116.4
O7-C6-O8: 123.0
C5-S9-C10: 96.1
C5-S9-O11: 104.4
C10-S9-O11: 106.1

CN(C)N[C@@H](CF)C(=O)O

bond: length (Å)
C1-N2: 1.460
N2-C3: 1.458
N2-N4: 1.433
N4-C5: 1.461
C5-C6: 1.510
C6-F7: 1.394
C5-C8: 1.529
C8=O9: 1.203
C8-O10: 1.329

angle: value (degrees)
C1-N2-C3: 110.9
C1-N2-N4: 112.0
C3-N2-N4: 107.7
N2-N4-C5: 111.9
N4-C5-C6: 108.2
N4-C5-C8: 111.7
C6-C5-C8: 109.5
C5-C6-F7: 108.1
C5-C8-O9: 121.9
C5-C8-O10: 115.3
O9-C8-O10: 122.7